Conformers, computed (isolated molecules, atoms numbered as in the SMILES, hydrogens last, from a machine-learned potential, ±0.4 kJ/mol):

C=C(/C=C/c1ccc(N)cc1)c1ccncc1:

conformer	shape	energy above the lowest (kJ/mol)
1	C1-C2-C3-C4 -171°; C3-C4-C5-C6 -4°; C7-C8-N9-H24 -27°; C1-C2-C12-C13 -125°	0.00
2	C1-C2-C3-C4 -37°; C3-C4-C5-C6 -11°; C7-C8-N9-H24 -26°; C1-C2-C12-C13 -32°	5.93
3	C1-C2-C3-C4 -37°; C3-C4-C5-C6 167°; C7-C8-N9-H24 -157°; C1-C2-C12-C13 147°	5.97
4	C1-C2-C3-C4 -34°; C3-C4-C5-C6 165°; C7-C8-N9-H24 -26°; C1-C2-C12-C13 41°	11.71

C=C(/C=C/c1ccc(OC)cc1)B(O)O:

conformer	shape	energy above the lowest (kJ/mol)
1	C1-C2-C3-C4 -165°; C3-C4-C5-C6 -2°; C7-C8-O9-C10 180°; C1-C2-B13-O14 30°; C2-B13-O14-H27 -175°	0.00
2	C1-C2-C3-C4 -164°; C3-C4-C5-C6 -175°; C7-C8-O9-C10 179°; C1-C2-B13-O14 31°; C2-B13-O14-H27 -175°	0.75
3	C1-C2-C3-C4 179°; C3-C4-C5-C6 175°; C7-C8-O9-C10 -1°; C1-C2-B13-O14 -33°; C2-B13-O14-H27 -6°	1.71

C=C(/C=C\c1ccc(OC)cc1)B(O)O:

conformer	shape	energy above the lowest (kJ/mol)
1	C1-C2-C3-C4 -146°; C3-C4-C5-C6 33°; C7-C8-O9-C10 -1°; C1-C2-B13-O14 -150°; C2-B13-O14-H27 -8°	0.00
2	C1-C2-C3-C4 -154°; C3-C4-C5-C6 -139°; C7-C8-O9-C10 -180°; C1-C2-B13-O14 40°; C2-B13-O14-H27 7°	8.63
3	C1-C2-C3-C4 -151°; C3-C4-C5-C6 -139°; C7-C8-O9-C10 -177°; C1-C2-B13-O14 36°; C2-B13-O14-H27 -175°	19.15

C=C(/C=C/c1ccc(OC)cc1)C(C)(C)C:

conformer	shape	energy above the lowest (kJ/mol)
1	C1-C2-C3-C4 38°; C3-C4-C5-C6 -169°; C7-C8-O9-C10 -2°; C1-C2-C13-C14 -5°	0.00
2	C1-C2-C3-C4 -38°; C3-C4-C5-C6 167°; C7-C8-O9-C10 -178°; C1-C2-C13-C14 127°	0.80
3	C1-C2-C3-C4 -42°; C3-C4-C5-C6 -22°; C7-C8-O9-C10 0°; C1-C2-C13-C14 127°	1.10
4	C1-C2-C3-C4 179°; C3-C4-C5-C6 -8°; C7-C8-O9-C10 0°; C1-C2-C13-C14 1°	5.02

C=C(/C=C/c1ccc(OC)cc1)C(C)=O:

conformer	shape	energy above the lowest (kJ/mol)
1	C1-C2-C3-C4 -29°; C3-C4-C5-C6 -5°; C7-C8-O9-C10 -179°; C1-C2-C13-C14 6°	0.00
2	C1-C2-C3-C4 -25°; C3-C4-C5-C6 -171°; C7-C8-O9-C10 179°; C1-C2-C13-C14 6°	0.89
3	C1-C2-C3-C4 38°; C3-C4-C5-C6 -167°; C7-C8-O9-C10 0°; C1-C2-C13-C14 179°	6.53
4	C1-C2-C3-C4 -38°; C3-C4-C5-C6 165°; C7-C8-O9-C10 180°; C1-C2-C13-C14 -179°	7.33

C=C(/C=C/c1ccc(OC)cc1)C(F)(F)F:

conformer	shape	energy above the lowest (kJ/mol)
1	C1-C2-C3-C4 -180°; C3-C4-C5-C6 -3°; C7-C8-O9-C10 180°; C1-C2-C13-F14 -120°	0.00
2	C1-C2-C3-C4 -180°; C3-C4-C5-C6 -178°; C7-C8-O9-C10 -180°; C1-C2-C13-F14 120°	1.12
3	C1-C2-C3-C4 -31°; C3-C4-C5-C6 171°; C7-C8-O9-C10 0°; C1-C2-C13-F14 -119°	5.56
4	C1-C2-C3-C4 32°; C3-C4-C5-C6 -167°; C7-C8-O9-C10 -179°; C1-C2-C13-F14 121°	6.19